**Geometry, computed (isolated molecules, Å, at the energy minimum)**

**CCOc1ccccc1NC(=O)Nc1ccccc1, C15H16N2O2**

Rotational constants (GHz): 0.568, 0.267, 0.190

35
CCOc1ccccc1NC(=O)Nc1ccccc1 C15H16N2O2
C -3.45 -0.35 0.69
O 0.85 -3.44 0.86
N 2.29 -1.89 0.05
H -1.33 -3.55 1.20
H -1.59 3.95 -0.83
C 1.02 -2.31 0.44
C 2.70 -0.60 -0.33
H 3.92 2.92 -1.39
H -2.90 1.82 -0.92
H -0.68 2.68 -1.64
H 1.31 -0.43 -1.96
C 4.20 1.27 -0.05
H -4.04 0.55 0.56
H 5.02 1.73 0.48
C -1.92 -2.66 1.06
C 3.58 1.94 -1.10
C -3.29 -2.66 1.33
H 4.22 -0.50 1.18
H 2.99 -2.52 0.40
C -2.09 1.97 -0.20
C -1.31 -1.50 0.61
H -0.29 3.11 0.02
N 0.05 -1.36 0.31
C -1.10 2.99 -0.69
H -3.76 -3.57 1.68
H 0.32 -0.43 0.03
C -2.09 -0.34 0.42
C -4.05 -1.52 1.15
C 2.53 1.33 -1.77
O -1.39 0.74 -0.03
C 3.76 0.01 0.34
H -5.11 -1.52 1.36
C 2.10 0.06 -1.41
H -2.53 2.27 0.76
H 2.05 1.83 -2.60

**CN(C)c1ccccc1C(=O)N[C@H]1CC[C@H]2OCCC[C@H]21, C17H24N2O2**

Rotational constants (GHz): 0.532, 0.235, 0.199

45
CN(C)c1ccccc1C(=O)N[C@H]1CC[C@H]2OCCC[C@H]21 C17H24N2O2
H -1.82 -1.31 3.92
C 0.61 -0.43 -2.46
H -3.12 -1.24 2.74
H -2.55 1.42 -1.27
H 0.72 3.06 -1.42
H -1.39 -2.89 2.00
H 1.53 -2.62 0.78
C -1.81 0.47 2.69
H -1.41 -1.53 0.90
C 2.49 -0.87 1.67
H 1.53 -1.84 -3.74
C 1.87 0.33 2.39
H 1.59 1.63 -0.83
H 3.21 -0.59 0.89
H -1.20 0.87 -5.64
H -1.83 2.34 0.06
N -0.47 1.33 -1.13
H 2.47 0.66 3.24
O 2.21 -1.89 -1.50
C 0.84 -1.01 -3.71
H 0.64 -2.24 3.00
H 0.52 2.52 0.27
H -1.76 2.98 -1.59
N 0.76 -0.91 -0.08
C -1.72 2.06 -0.99
C -0.91 1.12 -3.54
H 0.39 -1.03 -5.81
H -2.48 0.87 1.92
C -0.27 0.68 -2.38
C 0.28 -1.54 2.24
C 1.28 -1.12 -1.31
C 0.66 2.19 -0.76
C 1.28 -1.60 1.08
C -1.18 -1.82 1.93
H 3.00 -1.53 2.37
H 0.06 -0.17 0.01
C 0.21 -0.55 -4.86
H -1.58 1.96 -3.49
C -0.69 0.51 -4.76
H -1.99 1.02 3.62
C -2.06 -1.02 2.89
C 0.47 -0.11 2.81
O -0.50 0.75 2.21
H 0.34 -0.09 3.90
H 1.77 1.18 1.72

**CN(C)c1ccccc1C(=O)N[C@H]1CC[C@H]2OCCC[C@@H]21, C17H24N2O2**

Rotational constants (GHz): 0.632, 0.168, 0.161

45
CN(C)c1ccccc1C(=O)N[C@H]1CC[C@H]2OCCC[C@@H]21 C17H24N2O2
H 1.07 1.16 -1.78
H 0.00 -3.59 2.41
C -0.55 -2.93 -0.10
H 1.43 -2.56 2.57
C -2.21 -2.72 -1.84
H -0.95 3.99 2.45
H 0.12 2.63 -1.95
H 1.50 -4.00 1.54
H 2.13 -1.16 0.77
N -1.07 -0.01 0.24
H 0.41 2.91 2.76
O -1.71 0.02 -1.93
H 1.12 1.50 0.70
H -1.73 -5.97 -1.06
H -3.06 -4.54 -2.59
C 0.22 3.41 0.70
C -0.99 1.42 0.38
C -1.34 -2.12 -0.94
H 2.87 4.86 -0.46
C -1.28 1.89 1.82
H 1.20 -1.12 -0.73
H 1.23 4.92 -1.13
C 2.16 2.99 -1.30
C -2.37 -4.09 -1.90
C 0.88 2.14 -1.34
C -1.37 -0.61 -0.94
H -1.02 1.09 2.52
C 1.54 -1.76 0.08
C 0.38 2.03 0.09
H 2.18 -2.54 -0.34
H -2.34 2.09 1.96
C -0.40 3.14 2.06
H -2.78 -2.06 -2.49
H -0.49 3.98 0.08
C 0.85 -3.18 1.88
C 1.93 4.30 -0.57
C -1.62 -4.89 -1.04
N 0.40 -2.33 0.79
C -0.72 -4.31 -0.16
H -0.13 -4.95 0.48
O 1.44 4.12 0.76
H 2.51 3.20 -2.31
H -0.64 -0.61 0.95
H 2.95 2.43 -0.79
H -1.72 1.84 -0.32

**CN(C)c1ccccc1C(=O)N[C@H]1CC[C@@H]2OCCC[C@H]12, C17H24N2O2**

Rotational constants (GHz): 0.633, 0.180, 0.162

45
CN(C)c1ccccc1C(=O)N[C@H]1CC[C@@H]2OCCC[C@H]12 C17H24N2O2
H -0.79 2.61 -2.91
H -1.01 -0.04 2.74
H 4.40 0.68 -0.11
C -1.33 0.79 -1.96
H 3.18 -1.31 0.57
H -2.57 2.47 -4.64
H -4.06 -1.64 -0.62
H -4.12 0.53 -4.63
H -3.85 -1.25 -2.97
C -3.33 0.61 -3.90
H 3.03 1.72 0.25
N -2.02 -1.37 -1.01
H 2.67 -0.85 3.35
H 1.14 1.20 4.41
C -0.23 0.73 2.75
C 0.87 0.37 3.76
C 2.10 -0.01 2.93
H -0.63 -2.82 -0.40
H 2.13 -0.41 -0.53
H 4.61 0.07 2.28
C 4.03 0.96 1.98
C -0.27 1.09 -0.92
O 2.94 1.13 2.88
C -3.18 -0.40 -2.95
C 3.55 0.81 0.55
H -3.36 -2.90 -1.67
C -0.82 -2.18 -1.26
H 0.94 1.71 1.22
H 1.03 -1.30 1.60
C -2.18 -0.33 -1.97
C 2.60 -0.38 0.45
C 0.46 0.75 1.39
H 0.04 -1.53 -1.41
N -0.45 0.53 0.29
H 4.67 1.83 2.11
C -3.17 -2.24 -0.81
O 0.65 1.86 -1.17
H -0.94 -2.81 -2.15
C -1.47 1.77 -2.94
C 1.54 -0.33 1.54
C -2.47 1.69 -3.90
H -0.72 1.68 2.97
H -2.98 -2.86 0.05
H 0.57 -0.46 4.40
H -1.18 -0.17 0.36

**CN(C)c1ccccc1C(=O)N[C@H]1CC[C@@H]2OCCC[C@@H]12, C17H24N2O2**

Rotational constants (GHz): 0.510, 0.198, 0.173

45
CN(C)c1ccccc1C(=O)N[C@H]1CC[C@@H]2OCCC[C@@H]12 C17H24N2O2
H 1.70 -1.41 -0.81
N -0.14 -0.23 0.74
C -0.81 -2.54 -1.11
C 1.82 -3.46 -1.51
H -1.66 3.15 -1.45
N -1.19 2.33 0.41
O -0.57 -3.55 -2.06
C -2.00 -1.84 0.86
O 1.74 -0.21 1.98
H -2.38 -3.70 -0.25
C 0.94 0.38 1.27
H 0.04 -3.60 0.50
C 2.50 2.22 0.91
C -0.48 -1.61 1.05
C -2.18 -2.64 -0.45
C 0.75 -3.39 -2.59
H -2.98 -2.27 -1.08
C -1.74 2.27 1.77
H -2.41 -2.39 1.71
H -1.84 3.27 2.21
H -0.80 0.37 0.25
C 0.15 -2.60 0.06
H -1.10 1.67 2.41
H 3.22 1.52 1.29
H -0.16 4.67 -0.40
C 1.92 4.35 -0.02
H 1.82 -4.46 -1.08
H -0.15 -1.80 2.07
H 2.20 5.33 -0.38
H -3.04 2.63 -0.48
H -0.71 -1.56 -1.60
H -2.73 1.81 1.74
C 0.18 2.71 0.41
H 0.81 -2.42 -3.11
C 1.17 1.81 0.87
C 0.58 3.97 -0.04
C 1.58 -2.42 -0.41
H 2.29 -2.54 0.41
H -2.22 4.14 -0.08
H 0.87 -4.18 -3.32
H -2.53 -0.89 0.82
H 3.92 3.77 0.50
C 2.88 3.48 0.47
C -2.07 3.12 -0.45
H 2.80 -3.30 -1.98

**O=[N+]([O-])CNCS, C2H6N2O2S**

Rotational constants (GHz): 4.398, 1.147, 1.073

13
O=[N+]([O-])CNCS C2H6N2O2S
O 0.42 1.56 -1.62
H 0.87 -1.24 -0.34
H 0.29 1.33 0.94
N 0.90 0.43 -1.60
H -0.55 -1.35 2.60
S 0.48 -0.53 2.34
H -1.58 0.34 -0.48
H -0.31 -1.26 -1.68
O 1.94 0.09 -2.13
H -1.28 0.97 1.67
N -0.88 -0.20 0.01
C -0.41 0.53 1.18
C 0.11 -0.67 -0.87